# Electron affinities of radicals (calculated, isolated molecules, 298.15 K, machine-learned potential, ±0.4 kcal/mol)

radical,anion,electron affinity (kcal/mol)
N#C[CH]C=[N+]=[N-],N#C[CH-]C=[N+]=[N-],31.9